Geometry (calculated, gas phase, Å, at the energy minimum)

CC(C)(C)COC(=O)NCBr, C7H14BrNO2:

Rotational constants (GHz): 2.523, 0.255, 0.254

25
CC(C)(C)COC(=O)NCBr C7H14BrNO2
C 0.2224 0.2820 1.7238
Br 0.9939 1.4233 4.9846
N 1.4046 0.2440 2.4243
H -1.7807 1.0580 -2.8201
C 0.7829 0.2386 -2.2635
H -1.6150 -0.6442 -3.2502
H -0.7133 1.9368 -0.7610
O -0.8117 -0.2008 2.1084
H 0.9161 -0.4662 -3.0844
H -1.3177 -1.7480 -0.3645
C -0.4937 -0.0830 -1.4914
H -1.5999 0.7210 0.1915
H 2.3649 -0.4534 4.1131
C -0.6859 0.9230 -0.3633
H -0.3185 -2.2173 -1.7482
H 2.1385 0.8409 2.0832
H 0.7411 1.2444 -2.6846
H 0.4399 -1.6226 -0.2742
H 0.6106 -0.8237 3.9802
O 0.4239 0.9058 0.5525
C -0.4210 -1.5012 -0.9323
H -2.6291 -0.1787 -1.8833
H 1.6563 0.1763 -1.6159
C -1.7033 0.0485 -2.4134
C 1.3945 -0.1035 3.7885

CC(C)(C)COC(=O)NCCc1ccccc1, C14H21NO2:

Rotational constants (GHz): 0.779, 0.256, 0.214

38
CC(C)(C)COC(=O)NCCc1ccccc1 C14H21NO2
H -0.4028 -1.5208 -4.6310
C 0.0349 -0.4933 2.3271
C 0.5818 0.8297 4.7038
H -2.3192 0.0872 1.2731
O 0.2894 1.0847 -1.6046
C 0.2233 0.4345 -2.8809
H 0.7859 1.3440 5.6325
H 0.9046 -2.6327 -4.2203
H -1.2303 1.9148 4.3343
H -0.1825 -1.0193 1.4061
H 2.7718 -0.5799 -2.8705
H 2.1233 -0.7232 -1.2337
C 2.0675 -1.1291 -2.2434
C -2.0376 0.8932 1.9516
C 1.4525 -0.1549 4.2465
C 1.1754 -0.8172 3.0565
H 1.8425 -1.5883 2.6967
C -0.3134 -1.8076 -1.9051
H -0.7909 0.5187 -3.2669
H -2.6481 2.4205 0.5534
C -0.8908 1.3285 -0.9913
C 0.6038 -1.5848 -4.2159
H -0.0167 -2.8565 -1.8623
H 0.9084 0.9859 -3.5247
C -1.7609 2.1498 1.1211
C -0.5543 1.1505 3.9702
O -1.9793 1.0302 -1.4295
H -1.3345 -1.7482 -2.2811
H -2.8919 1.0913 2.6014
C 0.6487 -1.0267 -2.7957
H 2.3851 -2.1721 -2.2116
C -0.8432 0.4943 2.7721
H -0.3085 -1.4159 -0.8878
H 2.3362 -0.4055 4.8157
N -0.6762 1.9803 0.1786
H -1.5052 2.9816 1.7765
H 0.2708 1.9944 0.5143
H 1.2807 -1.0383 -4.8747

CC(C)(C)COC(=O)NCF, C7H14FNO2:

Rotational constants (GHz): 2.826, 0.470, 0.458

25
CC(C)(C)COC(=O)NCF C7H14FNO2
H -0.7545 -1.4103 -1.7107
H -0.5284 2.4035 -1.9057
H -1.9111 -2.2967 -0.7110
F -0.0887 4.8176 -0.6921
H -1.9842 -0.3519 0.8759
N 0.1614 2.5713 -1.1948
H 0.0393 -3.4152 1.3542
O -0.7868 0.7846 -0.2918
C -0.8506 -2.0918 -0.8663
C 0.7891 3.8332 -1.1341
H 0.0386 -2.0523 2.4748
C 1.2706 -1.2618 0.1642
H -0.4993 0.2243 1.6724
H 1.7681 -2.2060 -0.0597
H 1.6108 3.7846 -0.4277
C -0.9131 -0.1922 0.7565
C -0.2200 -1.4987 0.3903
C -0.4189 -2.4497 1.5680
H 1.4397 -0.5893 -0.6772
C 0.0868 1.7822 -0.0734
H -0.3603 -3.0297 -1.1281
H 1.1206 4.1325 -2.1240
O 0.7321 1.9533 0.9290
H 1.7381 -0.8240 1.0460
H -1.4790 -2.6177 1.7651

CC(C)(C)COC(=O)NCO, C7H15NO3:

Rotational constants (GHz): 2.793, 0.497, 0.482

26
CC(C)(C)COC(=O)NCO C7H15NO3
H 0.3223 1.1852 -2.6777
H -0.7938 1.5542 -1.3539
C -1.0665 -0.8155 0.8991
C 2.3086 0.0369 -1.1662
C 0.0169 0.8984 -1.6709
H 1.6300 0.6920 1.3757
H 1.9580 -0.9943 -1.1532
H 0.9601 3.1259 -0.3921
C -2.7871 -2.4442 1.2493
H 2.5762 2.5220 -0.0046
H -0.6942 -2.7825 1.1574
H -2.9107 -3.5197 1.1755
C 1.2062 0.9926 -0.7191
H 2.6289 0.2758 -2.1806
H 2.0844 2.7127 -1.6876
H 0.0068 1.3483 1.0490
O 0.2662 -0.6835 0.7986
N -1.4195 -2.1301 0.9169
H -3.4267 -1.9498 0.5204
H 3.1780 0.1106 -0.5106
O -3.1490 -2.0777 2.5561
C 0.7736 0.6582 0.7031
O -1.8640 0.0960 0.9589
H -0.3707 -0.1196 -1.7176
H -3.1714 -1.1158 2.5698
C 1.7374 2.4236 -0.6956

CC(C)CNC(=O)OCC(N)=O, C7H14N2O3:

Rotational constants (GHz): 1.930, 0.411, 0.392

26
CC(C)CNC(=O)OCC(N)=O C7H14N2O3
H -2.7878 0.9114 1.7215
H 0.3282 2.0462 -1.0070
H 2.0437 -1.3068 1.0816
H -1.3281 1.9104 -1.5958
C 0.8033 -0.5065 -0.9834
H -2.3299 -0.2158 0.4517
C -1.2646 3.0548 0.8981
C 1.9508 -2.5669 -1.1467
H 2.1322 -2.6492 2.1976
H -1.0612 -0.4408 -1.7291
O 0.7546 -1.8062 -1.3436
N -0.3304 0.1246 -1.3384
H 2.8203 -1.9421 -1.3470
C -1.1151 1.5867 0.5249
H -2.0017 3.5395 0.2545
H -0.3624 1.1316 1.1741
C -0.5977 1.4824 -0.9071
H -3.1993 1.2702 0.0461
N 1.9855 -2.2947 1.2703
H -1.6028 3.1625 1.9278
O 2.2096 -4.3739 0.3887
O 1.7489 0.0130 -0.4205
H 1.8973 -3.3866 -1.8527
C -2.4316 0.8417 0.6945
C 2.0589 -3.1755 0.2467
H -0.3210 3.5900 0.7934

CC(C)CNC(=O)OCF, C6H12FNO2:

Rotational constants (GHz): 2.777, 0.576, 0.558

22
CC(C)CNC(=O)OCF C6H12FNO2
F -3.3331 0.1932 2.4725
C -2.2739 -0.3330 3.1640
H 2.4881 0.4788 -2.3810
H 1.3930 1.7788 -2.8419
C 1.1857 -0.2799 -0.0885
H 1.7572 0.3942 0.5475
O -0.2744 0.9535 1.9822
H -0.9605 -0.9279 -1.7297
H -0.5397 0.1318 -3.0683
H -1.7568 0.4817 3.6599
C -0.1302 -0.4293 -2.2292
H 1.8590 -1.0652 -0.4370
C 0.6255 0.4899 -1.2805
O -1.4276 -0.9921 2.2775
C -0.4832 -0.1940 1.6763
C 1.7649 1.2012 -1.9968
H 0.5367 -1.1944 -2.6337
H -0.1728 -1.8200 0.5314
H 2.2902 1.8812 -1.3266
H -0.0648 1.2384 -0.8838
H -2.6556 -1.0851 3.8459
N 0.1723 -0.9020 0.7398